Reaction thermochemistry, computed (isolated molecules, 298.15 K, from a machine-learned potential, ±0.8 kcal/mol)

reaction: type | ΔH (kcal/mol)
CS(=O)(=O)c1cc(Br)no1 + chlorine, ClCl = O=S(=O)(CCl)c1cc(Br)no1 + hydrogen chloride, Cl: chlorination of a saturated carbon | -23.9
CS(=O)(=O)c1cc(Br)no1 + nitric acid, O[N+](=O)[O-] = CS(=O)(=O)c1onc(Br)c1[N+](=O)[O-] + water, O: nitration of the aromatic ring with nitric acid | -17.6
CS(=O)(=O)c1cc(Br)no1 + hydrogen chloride, Cl = CS(=O)(=O)c1cc(Cl)no1 + hydrogen bromide, Br: exchange of bromine for chlorine | 1.1
CS(=O)(=O)c1cc(Br)no1 + chlorine, ClCl = CS(=O)(=O)c1onc(Br)c1Cl + hydrogen chloride, Cl: chlorination of the aromatic ring | -23.6
CS(=O)(=O)c1cc(C(=O)O)no1 + methylamine, CN = CNC(=O)c1cc(S(C)(=O)=O)on1 + water, O: condensation of the acid with methylamine | -11.9
CS(=O)(=O)c1cc(C(=O)O)no1 + chlorine, ClCl = O=C(O)c1cc(S(=O)(=O)CCl)on1 + hydrogen chloride, Cl: chlorination of a saturated carbon | -22.0
CS(=O)(=O)c1cc(C(=O)O)no1 + methanol, CO = COC(=O)c1cc(S(C)(=O)=O)on1 + water, O: esterification with methanol | -5.6
CS(=O)(=O)c1cc(C(=O)O)no1 = CS(=O)(=O)c1ccno1 + carbon dioxide, O=C=O: loss of carbon dioxide | -9.5
CS(=O)(=O)c1cc(C(=O)O)no1 + chlorine, ClCl = CS(=O)(=O)c1onc(C(=O)O)c1Cl + hydrogen chloride, Cl: chlorination of the aromatic ring | -19.9
CS(=O)(=O)c1cc(C(=O)O)no1 + nitric acid, O[N+](=O)[O-] = CS(=O)(=O)c1onc(C(=O)O)c1[N+](=O)[O-] + water, O: nitration of the aromatic ring with nitric acid | -14.2
CS(=O)(=O)c1cc(C(=O)O)no1 + methane, C = Cc1cc(S(C)(=O)=O)on1 + formic acid, O=CO: exchange of groups with methane | 1.4